## Computed reaction enthalpies from bond strengths (gas phase, 298.15 K, bond dissociation enthalpies in kJ/mol, from a machine-learned potential, ±2 kJ/mol)

NCC(Cc1cccs1)=NO + hydrogen chloride, Cl -> ON=C(CCl)Cc1cccs1 + ammonia, N: ΔH -7.8 kJ/mol
  broken: C-N in NCC(Cc1cccs1)=NO 309.1, Cl-H in hydrogen chloride, Cl 431.1
  formed: C-Cl in ON=C(CCl)Cc1cccs1 299.4, N-H in ammonia, N 448.6